**Calculated reaction energies (gas phase, 298.15 K, from a machine-learned potential, ±0.7 kcal/mol)**

reaction	type	heat of reaction (kcal/mol)	Gibbs energy of reaction (kcal/mol)	log10 K
CN=CC=CP(C)C + C ⇌ C=NC + CC=CP(C)C	exchange of groups with methane	10.6	8.4	-6.1
COC(=O)C=CC=NCC#N + C=CC=C ⇌ COC(=O)C1CC=CCC1C=NCC#N	Diels-Alder reaction with 1,3-butadiene	-37.8	-22.7	16.6
COC(=O)C=CC=NCC(=O)O + O ⇌ CO + O=C(O)C=CC=NCC(=O)O	hydrolysis of the C(=O)-O bond	5.0	3.7	-2.7
COC(=O)C=CC=N[Si](C)(C)C + C ⇌ C=CC=N[Si](C)(C)C + COC(C)=O	exchange of groups with methane	7.1	4.3	-3.1
COC(=O)N=CC=CC(C)=O + ClCl ⇌ CC(=O)C=CC=NC(=O)OCCl + Cl	chlorination of a saturated carbon	-27.9	-27.0	19.8
COC=CC=N + C=CC=C ⇌ COC1CC=CCC1C=N	Diels-Alder reaction with 1,3-butadiene	-32.8	-18.9	13.8